Computed geometry and vibrations of CC(=O)NC[C@H](Br)[C@@H]1CO1, C6H10BrNO2 (gas phase, Å, at the energy minimum):

20
CC(=O)NC[C@H](Br)[C@@H]1CO1
H 1.683 3.383 -0.717
H 0.581 -0.024 1.718
C 0.178 0.848 1.209
N -0.736 -0.661 -0.479
Br -0.349 2.059 2.648
H -0.224 -0.438 -1.314
H 0.001 -2.573 -1.968
O -1.066 -2.225 1.120
H -1.447 1.264 -0.160
C 1.244 1.547 0.406
C -0.711 -1.941 -0.011
O 1.231 1.324 -1.013
C -0.232 -2.984 -0.989
H 0.651 -3.465 -0.576
H -1.006 -3.741 -1.090
H -0.098 2.946 -0.635
H -1.815 0.089 1.106
H 2.235 1.528 0.843
C 0.931 2.634 -0.512
C -1.050 0.430 0.414

Harmonic vibrations (cm^-1): 33, 46, 62, 78, 86, 184, 204, 219, 314, 335, 375, 462, 531, 548, 621, 654, 767, 791, 843, 875, 942, 997, 1007, 1055, 1063, 1091, 1122, 1147, 1164, 1184, 1219, 1262, 1293, 1303, 1375, 1398, 1407, 1443, 1480, 1481, 1494, 1538, 1544, 1748, 3060, 3088, 3122, 3123, 3145, 3150, 3151, 3156, 3219, 3644
Zero-point energy: 422.6 kJ/mol
Entropy at 298.15 K (vibrations below 60 cm^-1 counted as 60): 454.3 J/(mol K)
Rotational constants (GHz): 1.375, 0.558, 0.423